# Electron affinities of radicals (calculated, isolated molecules, 298.15 K, machine-learned potential, ±0.02 eV)

radical: anion, electron affinity (eV)
- CC1CCC(C[NH])CC1: CC1CCC(C[NH-])CC1, 0.772
- CC1CCC([O])CC1: CC1CCC([O-])CC1, 1.957
- CCC1CC[C](C#N)CC1: CCC1CC[C-](C#N)CC1, 1.291
- CCC1CC[C](C(N)=O)CC1: CCC1CC[C-](C(N)=O)CC1, 1.366
- CCC1CCC(C([NH])=O)CC1: CCC1CCC(C([NH-])=O)CC1, 2.833
- CN(C)C1CCC([NH])CC1: CN(C)C1CCC([NH-])CC1, 0.949
- CN(C)C1CC[C](S(C)(=O)=O)CC1: CN(C)C1CC[C-](S(C)(=O)=O)CC1, 1.912
- [CH2]S(=O)(=O)C1CCC(N(C)C)CC1: [CH2-]S(=O)(=O)C1CCC(N(C)C)CC1, 2.277